Computed electron affinities of radicals (gas phase, 298.15 K, ±3 kJ/mol)

| radical | anion | electron affinity (kJ/mol) |
| --- | --- | --- |
| [CH2]C(=O)Nc1[nH]ccc1[Si](C)(C)CNO | [CH2-]C(=O)Nc1[nH]ccc1[Si](C)(C)CNO | 207.4 |
| CC(=O)[N]c1[nH]ccc1[Si](C)(C)CNO | CC(=O)[N-]c1[nH]ccc1[Si](C)(C)CNO | 258.8 |
| CC(=O)NC1=C([Si](C)(C)CNO)C=C[N]1 | CC(=O)Nc1[n-]ccc1[Si](C)(C)CNO | 239.8 |